Bonds broken and formed, computed (isolated molecules, 298.15 K, bond dissociation enthalpies in kcal/mol, machine-learned potential, ±0.6 kcal/mol)

C=CCC(C)(N)C(C=C)C(=O)c1nnsc1C#N + hydrogen chloride (Cl) -> chloromethane (CCl) + C=CCC(N)C(C=C)C(=O)c1nnsc1C#N; broken C-C in C=CCC(C)(N)C(C=C)C(=O)c1nnsc1C#N 80.7, Cl-H in hydrogen chloride (Cl) 103.0; formed C-Cl in chloromethane (CCl) 83.6, C-H in C=CCC(N)C(C=C)C(=O)c1nnsc1C#N 90.2; ΔH 183.7 - 173.8 = 9.9 kcal/mol

C=C(COC=CCCO)C1CC1 + water (O) -> OCO + C=C(COC=CC)C1CC1; broken C-C in C=C(COC=CCCO)C1CC1 72.2, O-H in water (O) 118.6; formed C-O in OCO 98.7, C-H in C=C(COC=CC)C1CC1 85.5; ΔH 190.8 - 184.2 = 6.6 kcal/mol